Interaction energies of O=CCCCS and c1cnc[nH]1, S···H, computed (gas phase, molecules kept rigid in the shapes that they have in contact, zero with the same shapes far apart, machine-learned potential, ±0.4 kJ/mol)

distance (Å)	interaction energy (kJ/mol)
2.13	-16.6
2.33	-25.6
2.53	-27.7
2.73	-26.4
2.93	-23.7
3.23	-19.1
3.53	-15.1
4.03	-10.1
4.53	-7.0
5.53	-3.7
6.53	-2.2
8.53	-1.1